**Computed effects of one substituent (isolated molecules, 298.15 K, from a machine-learned potential, ±2 kJ/mol)**

Bond dissociation enthalpy:

substituent,molecule,product,bond dissociation enthalpy (kJ/mol)
dimethylamino,CN(C)CC(N)CCO,CN(C)C[C](N)CCO + [H],374
formyl,NC(CC=O)CCO,N[C](CC=O)CCO + [H],378
acetyl,CC(=O)CC(N)CCO,CC(=O)C[C](N)CCO + [H],379
cyclopropyl,NC(CCO)CC1CC1,N[C](CCO)CC1CC1 + [H],382
methoxy,COCC(N)CCO,COC[C](N)CCO + [H],383
fluoro,NC(CF)CCO,N[C](CF)CCO + [H],385
benzyl,NC(CCO)CCc1ccccc1,N[C](CCO)CCc1ccccc1 + [H],386
cyano,N#CCC(N)CCO,N#CC[C](N)CCO + [H],396

substituent,molecule,product,bond dissociation enthalpy (kJ/mol)
4-aminophenyl,Nc1ccc(C(F)CC(=O)O)cc1,Nc1ccc([CH]F)cc1 + [CH2]C(=O)O,315
cyano,N#CC(F)CC(=O)O,N#C[CH]F + [CH2]C(=O)O,333
dimethylamino,CN(C)C(F)CC(=O)O,CN(C)[CH]F + [CH2]C(=O)O,356
methyl,CC(F)CC(=O)O,C[CH]F + [CH2]C(=O)O,364
bromo,O=C(O)CC(F)Br,[CH2]C(=O)O + F[CH]Br,365
H,O=C(O)CCF,[CH2]C(=O)O + [CH2]F,367
difluoromethyl,O=C(O)CC(F)C(F)F,[CH2]C(=O)O + F[CH]C(F)F,373
fluoro,O=C(O)CC(F)F,[CH2]C(=O)O + F[CH]F,378

Hydrolysis of the C(=O)-N bond with O:

substituent,molecule,product,reaction enthalpy (kJ/mol)
H,CC(=O)N(C)CN(C)C,CC(=O)O + CNCN(C)C,23
hydroxymethyl,CN(C)CN(C)C(=O)CCO,CNCN(C)C + O=C(O)CCO,29
benzyl,CN(C)CN(C)C(=O)CCc1ccccc1,CNCN(C)C + O=C(O)CCc1ccccc1,29
methoxycarbonyl,COC(=O)CC(=O)N(C)CN(C)C,CNCN(C)C + COC(=O)CC(=O)O,30
phenyl,CN(C)CN(C)C(=O)Cc1ccccc1,CNCN(C)C + O=C(O)Cc1ccccc1,32
chloro,CN(C)CN(C)C(=O)CCl,CNCN(C)C + O=C(O)CCl,33
nitro,CN(C)CN(C)C(=O)C[N+](=O)[O-],CNCN(C)C + O=C(O)C[N+](=O)[O-],38
methylsulfonyl,CN(C)CN(C)C(=O)CS(C)(=O)=O,CNCN(C)C + CS(=O)(=O)CC(=O)O,46